Conformers (computed, gas phase, atoms numbered as in the SMILES, hydrogens last, ±0.4 kJ/mol)

N/C=C\C=N/N:

conformer	shape	relative energy (kJ/mol)
1	H7-N1-C2-C3 -26°; C2-C3-C4-N5 45°; C4-N5-N6-H12 36°	0.00
2	H7-N1-C2-C3 -16°; C2-C3-C4-N5 -165°; C4-N5-N6-H12 161°	11.47
3	H7-N1-C2-C3 -28°; C2-C3-C4-N5 -51°; C4-N5-N6-H12 163°	13.45
4	H7-N1-C2-C3 158°; C2-C3-C4-N5 -59°; C4-N5-N6-H12 156°	21.78

13
N/C=C\C=N/N conformer 1, 0.00 kJ/mol
N 0.223 1.686 0.127
C -0.882 0.960 0.480
C -1.229 -0.269 0.030
C -0.495 -1.090 -0.926
N 0.766 -1.342 -0.983
N 1.554 -0.776 0.018
H 1.031 1.159 -0.184
H 0.432 2.481 0.702
H -1.573 1.480 1.130
H -2.218 -0.615 0.297
H -1.073 -1.590 -1.694
H 1.068 -0.759 0.912
H 2.396 -1.326 0.089

13
N/C=C\C=N/N conformer 2, 11.47 kJ/mol
N 1.195 2.060 0.030
C -0.085 1.581 0.199
C -0.463 0.286 0.216
C 0.466 -0.827 0.214
N 0.196 -2.059 -0.043
N -1.118 -2.340 -0.385
H 1.953 1.411 0.148
H 1.382 2.971 0.406
H -0.838 2.355 0.265
H -1.520 0.079 0.289
H 1.501 -0.655 0.491
H -1.134 -3.231 -0.854
H -1.536 -1.629 -0.974

13
N/C=C\C=N/N conformer 3, 13.45 kJ/mol
N 1.126 -1.127 0.066
C 0.803 -0.361 -1.051
C 0.076 0.767 -1.025
C -0.454 1.408 0.181
N -1.148 0.883 1.133
N -1.550 -0.422 1.019
H 1.175 -0.602 0.927
H 1.926 -1.723 -0.053
H 1.151 -0.763 -1.992
H -0.066 1.286 -1.963
H -0.297 2.475 0.293
H -1.823 -0.766 1.923
H -0.919 -1.055 0.541

13
N/C=C\C=N/N conformer 4, 21.78 kJ/mol
N 0.634 1.510 -0.405
C 0.954 0.289 -0.960
C 0.161 -0.797 -0.977
C -1.168 -0.853 -0.350
N -1.456 -0.669 0.891
N -0.423 -0.506 1.778
H 1.386 2.119 -0.144
H -0.180 1.558 0.183
H 1.909 0.268 -1.467
H 0.483 -1.644 -1.567
H -2.023 -1.092 -0.972
H -0.731 -0.005 2.592
H 0.454 -0.178 1.398

N/C=C\C=N\N:

conformer	shape	relative energy (kJ/mol)
1	H7-N1-C2-C3 164°; C2-C3-C4-N5 2°; C4-N5-N6-H12 -150°; hydrogen bond N1-H···N5 2.03 Å	0.00
2	H7-N1-C2-C3 -172°; C2-C3-C4-N5 1°; C4-N5-N6-H12 -31°; hydrogen bond N1-H···N5 2.03 Å	0.58
3	H7-N1-C2-C3 -156°; C2-C3-C4-N5 179°; C4-N5-N6-H12 -154°	18.52

13
N/C=C\C=N\N conformer 1, 0.00 kJ/mol
N -1.185 1.552 0.292
C -0.813 1.269 -0.985
C -0.029 0.227 -1.352
C 0.583 -0.698 -0.431
N 0.409 -0.646 0.844
N 1.152 -1.552 1.599
H -1.554 2.459 0.498
H -0.724 1.031 1.024
H -1.213 1.928 -1.743
H 0.163 0.082 -2.403
H 1.236 -1.467 -0.853
H 0.623 -1.782 2.426
H 1.352 -2.404 1.082

13
N/C=C\C=N\N conformer 2, 0.58 kJ/mol
N 1.178 1.502 -0.475
C 0.405 1.635 0.630
C -0.504 0.724 1.055
C -0.755 -0.538 0.407
N -0.123 -0.932 -0.645
N -0.537 -2.150 -1.183
H 1.909 2.157 -0.660
H 1.129 0.630 -0.980
H 0.536 2.556 1.182
H -1.078 0.953 1.938
H -1.526 -1.181 0.842
H -0.886 -2.782 -0.468
H 0.252 -2.575 -1.645

13
N/C=C\C=N\N conformer 3, 18.52 kJ/mol
N 1.575 -0.822 1.547
C 1.352 0.503 1.194
C 0.462 0.958 0.292
C -0.465 0.127 -0.438
N -1.291 0.641 -1.274
N -2.175 -0.237 -1.878
H 1.974 -0.948 2.460
H 0.811 -1.456 1.387
H 2.021 1.203 1.674
H 0.433 2.017 0.084
H -0.455 -0.957 -0.282
H -2.450 0.142 -2.770
H -1.793 -1.170 -1.996

NC/C=C/C=N/B(O)O:

conformer	shape	relative energy (kJ/mol)
1	H10-N1-C2-C3 175°; N1-C2-C3-C4 -4°; C3-C4-C5-N6 -179°; C5-N6-B7-O8 165°; N6-B7-O8-H17 1°	0.00
2	H10-N1-C2-C3 -64°; N1-C2-C3-C4 -118°; C3-C4-C5-N6 -179°; C5-N6-B7-O8 40°; N6-B7-O8-H17 177°	0.09
3	H10-N1-C2-C3 -64°; N1-C2-C3-C4 -118°; C3-C4-C5-N6 179°; C5-N6-B7-O8 8°; N6-B7-O8-H17 179°	0.38
4	H10-N1-C2-C3 -175°; N1-C2-C3-C4 -126°; C3-C4-C5-N6 180°; C5-N6-B7-O8 92°; N6-B7-O8-H17 174°	16.97
5	H10-N1-C2-C3 -63°; N1-C2-C3-C4 -119°; C3-C4-C5-N6 179°; C5-N6-B7-O8 88°; N6-B7-O8-H17 174°	17.64

18
NC/C=C/C=N/B(O)O conformer 1, 0.00 kJ/mol
N 0.093 2.059 -2.616
C 1.320 1.387 -2.217
C 1.123 0.498 -1.032
C -0.015 0.366 -0.340
C -0.103 -0.544 0.791
N -1.179 -0.698 1.462
B -1.173 -1.642 2.576
O -2.181 -1.601 3.493
O -0.188 -2.575 2.718
H 0.278 2.706 -3.369
H -0.577 1.385 -2.965
H 2.057 2.150 -1.955
H 1.778 0.787 -3.014
H 1.987 -0.088 -0.734
H -0.899 0.937 -0.590
H 0.815 -1.094 1.036
H -2.810 -0.916 3.262
H -0.327 -3.120 3.495

18
NC/C=C/C=N/B(O)O conformer 2, 0.09 kJ/mol
N 3.789 -0.234 0.056
C 2.698 -0.901 -0.657
C 1.397 -0.162 -0.614
C 0.274 -0.631 -0.055
C -0.954 0.152 -0.020
N -2.024 -0.283 0.520
B -3.231 0.527 0.493
O -3.563 1.241 -0.619
O -4.063 0.556 1.575
H 4.004 0.654 -0.379
H 3.505 -0.030 1.005
H 2.567 -1.896 -0.233
H 3.015 -1.034 -1.692
H 1.391 0.838 -1.042
H 0.234 -1.617 0.391
H -0.897 1.143 -0.489
H -4.402 1.693 -0.512
H -3.740 -0.017 2.272

18
NC/C=C/C=N/B(O)O conformer 3, 0.38 kJ/mol
N -1.915 -0.109 3.283
C -2.138 -0.549 1.905
C -0.895 -0.613 1.072
C -0.682 0.113 -0.033
C 0.563 0.021 -0.781
N 0.771 0.700 -1.843
B 2.054 0.533 -2.527
O 2.948 -0.426 -2.152
O 2.362 1.353 -3.570
H -1.342 -0.779 3.779
H -1.407 0.766 3.287
H -2.607 -1.533 1.946
H -2.854 0.126 1.439
H -0.110 -1.280 1.420
H -1.433 0.795 -0.414
H 1.312 -0.670 -0.376
H 3.732 -0.412 -2.703
H 1.642 1.965 -3.733

18
NC/C=C/C=N/B(O)O conformer 4, 16.97 kJ/mol
N 1.229 1.674 3.189
C 0.644 0.379 2.842
C 0.764 0.154 1.371
C -0.265 -0.141 0.568
C -0.092 -0.347 -0.867
N -1.062 -0.631 -1.631
B -1.030 -0.849 -3.048
O -0.861 -2.135 -3.491
O -1.242 0.230 -3.865
H 1.232 1.802 4.192
H 0.670 2.421 2.798
H 1.218 -0.388 3.366
H -0.403 0.263 3.140
H 1.759 0.263 0.952
H -1.273 -0.241 0.952
H 0.937 -0.233 -1.233
H -0.930 -2.245 -4.439
H -1.297 0.023 -4.797

NC/C=C/C=N\B(O)O:

conformer	shape	relative energy (kJ/mol)
1	H10-N1-C2-C3 68°; N1-C2-C3-C4 -128°; C3-C4-C5-N6 177°; C5-N6-B7-O8 74°; N6-B7-O8-H17 172°	0.00
2	H10-N1-C2-C3 69°; N1-C2-C3-C4 -126°; C3-C4-C5-N6 -178°; C5-N6-B7-O8 110°; N6-B7-O8-H17 0°	0.19
3	H10-N1-C2-C3 -54°; N1-C2-C3-C4 117°; C3-C4-C5-N6 180°; C5-N6-B7-O8 92°; N6-B7-O8-H17 -2°	5.05

18
NC/C=C/C=N\B(O)O conformer 1, 0.00 kJ/mol
N -2.825 -1.911 -0.863
C -1.457 -1.978 -0.354
C -1.164 -0.757 0.455
C -0.100 0.034 0.274
C 0.129 1.215 1.108
N 1.126 1.996 1.046
B 2.245 1.938 0.142
O 2.092 2.306 -1.162
O 3.495 1.594 0.586
H -2.905 -1.174 -1.550
H -3.074 -2.775 -1.324
H -0.691 -2.092 -1.129
H -1.394 -2.853 0.296
H -1.888 -0.512 1.225
H 0.626 -0.180 -0.503
H -0.651 1.417 1.846
H 2.936 2.331 -1.617
H 3.501 1.403 1.524

18
NC/C=C/C=N\B(O)O conformer 2, 0.19 kJ/mol
N -0.964 -0.134 -3.327
C -0.957 -0.931 -2.101
C -1.161 -0.038 -0.922
C -0.345 0.013 0.138
C -0.604 0.910 1.265
N 0.126 1.051 2.293
B 1.345 0.352 2.610
O 2.555 0.993 2.579
O 1.302 -0.945 3.027
H -0.142 0.454 -3.363
H -0.935 -0.735 -4.139
H -0.048 -1.524 -1.954
H -1.793 -1.630 -2.162
H -2.029 0.613 -0.962
H 0.532 -0.623 0.193
H -1.516 1.506 1.182
H 2.467 1.913 2.329
H 2.166 -1.246 3.313

18
NC/C=C/C=N\B(O)O conformer 3, 5.05 kJ/mol
N 2.792 -1.088 1.709
C 2.037 -1.335 0.482
C 0.557 -1.142 0.619
C -0.152 -0.223 -0.048
C -1.594 -0.061 0.150
N -2.340 0.783 -0.437
B -1.944 1.770 -1.418
O -1.978 1.511 -2.756
O -1.596 3.039 -1.058
H 2.578 -0.166 2.067
H 2.526 -1.748 2.428
H 2.418 -0.673 -0.296
H 2.249 -2.356 0.163
H 0.045 -1.781 1.334
H 0.333 0.433 -0.764
H -2.042 -0.744 0.877
H -2.258 0.616 -2.943
H -1.631 3.164 -0.110

NC/C=C\C=N/B(O)O:

conformer	shape	relative energy (kJ/mol)
1	H10-N1-C2-C3 173°; N1-C2-C3-C4 129°; C3-C4-C5-N6 179°; C5-N6-B7-O8 -76°; N6-B7-O8-H17 -172°	0.00
2	H10-N1-C2-C3 -61°; N1-C2-C3-C4 -117°; C3-C4-C5-N6 -179°; C5-N6-B7-O8 -75°; N6-B7-O8-H17 -172°	0.29
3	H10-N1-C2-C3 -63°; N1-C2-C3-C4 -118°; C3-C4-C5-N6 -178°; C5-N6-B7-O8 92°; N6-B7-O8-H17 -2°	4.50
4	H10-N1-C2-C3 -173°; N1-C2-C3-C4 -67°; C3-C4-C5-N6 179°; C5-N6-B7-O8 -107°; N6-B7-O8-H17 1°	5.71

18
NC/C=C\C=N/B(O)O conformer 1, 0.00 kJ/mol
N 0.272 2.437 -2.445
C 0.945 1.290 -1.835
C 0.678 1.299 -0.363
C 0.225 0.289 0.395
C -0.109 -1.055 -0.083
N -0.528 -2.007 0.647
B -0.725 -2.006 2.075
O 0.348 -2.094 2.910
O -1.984 -2.005 2.615
H 0.532 2.521 -3.418
H -0.731 2.306 -2.418
H 2.018 1.425 -1.985
H 0.678 0.331 -2.283
H 0.874 2.252 0.114
H 0.093 0.455 1.458
H 0.007 -1.242 -1.150
H 0.071 -2.200 3.822
H -2.664 -1.997 1.942

18
NC/C=C\C=N/B(O)O conformer 2, 0.29 kJ/mol
N 0.598 -0.660 -3.349
C 0.098 0.378 -2.447
C 0.862 0.473 -1.160
C 0.408 0.249 0.083
C -0.968 -0.112 0.434
N -1.395 -0.296 1.616
B -0.658 -0.224 2.851
O 0.187 -1.235 3.199
O -0.853 0.805 3.734
H 1.556 -0.466 -3.611
H 0.608 -1.552 -2.871
H -0.959 0.193 -2.272
H 0.163 1.331 -2.974
H 1.915 0.716 -1.273
H 1.098 0.323 0.916
H -1.673 -0.234 -0.388
H 0.517 -1.121 4.093
H -1.504 1.432 3.418

18
NC/C=C\C=N/B(O)O conformer 3, 4.50 kJ/mol
N -0.303 -3.103 -1.354
C 0.303 -2.368 -0.244
C -0.586 -1.305 0.331
C -0.363 0.018 0.372
C 0.837 0.696 -0.127
N 1.051 1.947 -0.053
B 0.194 2.958 0.529
O 0.322 3.345 1.830
O -0.723 3.640 -0.215
H -1.129 -3.597 -1.041
H -0.609 -2.456 -2.070
H 1.248 -1.954 -0.588
H 0.546 -3.090 0.536
H -1.529 -1.667 0.730
H -1.120 0.664 0.805
H 1.596 0.073 -0.599
H 1.004 2.852 2.286
H -0.740 3.346 -1.125

18
NC/C=C\C=N/B(O)O conformer 4, 5.71 kJ/mol
N -0.928 -2.487 0.894
C -0.345 -1.581 1.891
C -0.657 -0.148 1.548
C -0.188 0.502 0.473
C 0.727 -0.093 -0.507
N 1.172 0.498 -1.540
B 0.911 1.840 -1.988
O 0.108 2.079 -3.072
O 1.536 2.895 -1.391
H -0.820 -3.447 1.196
H -1.922 -2.317 0.816
H 0.735 -1.738 1.888
H -0.691 -1.777 2.909
H -1.322 0.383 2.217
H -0.475 1.534 0.303
H 1.028 -1.122 -0.321
H -0.238 1.269 -3.447
H 1.370 3.710 -1.869

NC/C=C\C=N/C(=O)O:

conformer	shape	relative energy (kJ/mol)
1	H10-N1-C2-C3 172°; N1-C2-C3-C4 129°; C3-C4-C5-N6 179°; C5-N6-C7-O8 -79°; N6-C7-O9-H17 175°	0.00
2	H10-N1-C2-C3 69°; N1-C2-C3-C4 -127°; C3-C4-C5-N6 180°; C5-N6-C7-O8 84°; N6-C7-O9-H17 -174°	0.05
3	H10-N1-C2-C3 -80°; N1-C2-C3-C4 128°; C3-C4-C5-N6 -69°; C5-N6-C7-O8 95°; N6-C7-O9-H17 -175°; hydrogen bond N1-H···O8 2.26 Å	4.87

17
NC/C=C\C=N/C(=O)O conformer 1, 0.00 kJ/mol
N -1.095 0.215 -3.007
C -0.817 -0.709 -1.908
C 0.426 -0.262 -1.206
C 0.600 -0.057 0.109
C -0.433 -0.233 1.121
N -0.292 -0.057 2.378
C 0.962 0.263 2.898
O 1.855 -0.518 3.096
O 1.013 1.562 3.242
H -1.855 -0.132 -3.575
H -1.382 1.114 -2.643
H -0.620 -1.689 -2.347
H -1.649 -0.833 -1.212
H 1.264 -0.079 -1.868
H 1.575 0.255 0.462
H -1.424 -0.529 0.795
H 1.872 1.688 3.663

17
NC/C=C\C=N/C(=O)O conformer 2, 0.05 kJ/mol
N -3.114 -0.361 -0.585
C -2.079 0.631 -0.298
C -0.819 0.226 -0.995
C 0.405 0.086 -0.462
C 0.731 0.301 0.942
N 1.885 0.170 1.473
C 2.986 -0.146 0.678
O 3.645 0.644 0.056
O 3.279 -1.456 0.772
H -2.895 -1.237 -0.130
H -4.007 -0.055 -0.225
H -2.408 1.580 -0.725
H -1.912 0.802 0.767
H -0.946 0.014 -2.050
H 1.224 -0.208 -1.107
H -0.068 0.587 1.618
H 4.094 -1.579 0.272

17
NC/C=C\C=N/C(=O)O conformer 3, 4.87 kJ/mol
N -1.412 1.801 -0.492
C -0.046 1.401 -0.824
C 0.724 1.140 0.433
C 1.429 0.041 0.720
C 1.523 -1.160 -0.137
N 0.591 -1.994 -0.378
C -0.670 -1.804 0.187
O -1.598 -1.260 -0.354
O -0.751 -2.409 1.382
H -1.949 0.968 -0.284
H -1.847 2.228 -1.298
H 0.433 2.242 -1.330
H 0.008 0.539 -1.492
H 0.720 1.951 1.151
H 2.022 0.007 1.628
H 2.489 -1.385 -0.584
H -1.665 -2.305 1.672